Calculated positions (Å), relaxed molecules. Atoms in the order of the SMILES, hydrogens last

## C=C(C)N1C[C@H]1c1ccc(C(F)(F)F)cc1

atom x y z
C1 3.895 1.846 0.350
C2 3.001 0.955 -0.090
C3 3.361 -0.360 -0.705
N4 1.610 1.208 -0.097
C5 1.017 1.947 0.996
C6 0.794 0.475 0.865
C7 -0.497 -0.090 0.404
C8 -1.151 -1.043 1.181
C9 -2.378 -1.561 0.785
C10 -2.954 -1.124 -0.399
C11 -4.290 -1.639 -0.840
F12 -4.696 -2.687 -0.118
F13 -5.241 -0.697 -0.733
F14 -4.277 -2.021 -2.124
C15 -2.307 -0.178 -1.189
C16 -1.083 0.336 -0.789
H17 4.950 1.641 0.270
H18 3.591 2.797 0.760
H19 3.013 -0.397 -1.737
H20 4.437 -0.514 -0.688
H21 2.880 -1.180 -0.171
H22 0.217 2.621 0.718
H23 1.668 2.276 1.796
H24 1.335 -0.132 1.583
H25 -0.697 -1.384 2.103
H26 -2.879 -2.301 1.392
H27 -2.758 0.147 -2.116
H28 -0.562 1.057 -1.403

Angles: C1–C2–C3 124°, C1–C2–N4 123°, C3–C2–N4 113°, C2–N4–C5 119°, C2–N4–C6 117°, C5–N4–C6 62°, N4–C5–C6 59°, N4–C6–C5 59°, N4–C6–C7 118°, C5–C6–C7 122°, C6–C7–C8 120°, C6–C7–C16 121°, C8–C7–C16 119°, C7–C8–C9 121°, C8–C9–C10 120°, C9–C10–C11 121°, C9–C10–C15 120°, C11–C10–C15 119°, C10–C11–F12 112°, C10–C11–F13 112°, C10–C11–F14 112°, F12–C11–F13 107°, F12–C11–F14 107°, F13–C11–F14 106°, C10–C15–C16 120°, C7–C16–C15 120°

## CO/C(CC(=O)O)=N/CC(C)=O

atom x y z
C1 -1.284 1.773 -2.326
O2 -1.794 0.808 -1.405
C3 -0.887 0.023 -0.809
C4 -1.584 -0.903 0.151
C5 -2.429 -0.136 1.163
O6 -3.601 -0.335 1.309
O7 -1.772 0.769 1.895
N8 0.345 0.129 -1.095
C9 1.314 -0.706 -0.442
C10 1.705 -0.227 0.944
C11 3.062 -0.643 1.428
O12 0.957 0.438 1.629
H13 -2.153 2.310 -2.687
H14 -0.764 1.279 -3.144
H15 -0.593 2.444 -1.822
H16 -0.863 -1.516 0.689
H17 -2.261 -1.551 -0.400
H18 -0.818 0.750 1.701
H19 2.214 -0.743 -1.055
H20 0.993 -1.750 -0.316
H21 3.146 -0.479 2.497
H22 3.815 -0.048 0.908
H23 3.253 -1.687 1.185

Angles: C1–O2–C3 116°, O2–C3–C4 109°, O2–C3–N8 121°, C4–C3–N8 130°, C3–C4–C5 112°, C4–C5–O6 123°, C4–C5–O7 116°, O6–C5–O7 122°, C3–N8–C9 120°, N8–C9–C10 114°, C9–C10–C11 116°, C9–C10–O12 122°, C11–C10–O12 122°

## C[Si](C)(C)C(=O)CCC(=O)OC(F)(F)F

atom x y z
C1 1.766 -0.418 -2.935
Si2 0.171 0.050 -2.109
C3 -1.316 -0.610 -3.028
C4 0.026 1.892 -1.861
C5 0.199 -0.706 -0.342
O6 1.265 -0.989 0.186
C7 -1.097 -0.898 0.431
C8 -0.848 -1.139 1.906
C9 -0.243 0.076 2.542
O10 -0.196 1.176 2.089
O11 0.246 -0.253 3.796
C12 0.827 0.735 4.542
F13 1.216 0.175 5.673
F14 1.884 1.256 3.943
F15 -0.024 1.709 4.827
H16 2.611 -0.135 -2.308
H17 1.822 -1.493 -3.105
H18 1.869 0.084 -3.899
H19 -1.376 -0.163 -4.023
H20 -2.244 -0.376 -2.507
H21 -1.261 -1.692 -3.155
H22 -0.897 2.154 -1.344
H23 0.858 2.265 -1.264
H24 0.035 2.413 -2.820
H25 -1.733 -0.024 0.276
H26 -1.623 -1.747 -0.014
H27 -0.169 -1.975 2.062
H28 -1.772 -1.365 2.440

Angles: C1–Si2–C3 112°, C1–Si2–C4 112°, C1–Si2–C5 107°, C3–Si2–C4 111°, C3–Si2–C5 109°, C4–Si2–C5 106°, Si2–C5–O6 120°, Si2–C5–C7 120°, O6–C5–C7 120°, C5–C7–C8 112°, C7–C8–C9 111°, C8–C9–O10 127°, C8–C9–O11 110°, O10–C9–O11 123°, C9–O11–C12 118°, O11–C12–F13 107°, O11–C12–F14 112°, O11–C12–F15 112°, F13–C12–F14 109°, F13–C12–F15 108°, F14–C12–F15 109°